Isomers, computed (isolated molecules, 298.15 K)

C7H11O4P (±0.5 kcal/mol)

isomer	ΔH relative to the lowest isomer listed (kcal/mol)
CP(C)[C@@H]1C(=O)OC[C@@H]1C(=O)O	0.0
CP(C)[C@@H]1COC(=O)[C@H]1C(=O)O	0.7
CP(C)/C(O)=C/C(=O)CC(=O)O	11.0
CP(C)CC(=O)C(=O)CC(=O)O	11.3

C4H4N2O5 (±0.5 kcal/mol)

isomer	ΔH relative to the lowest isomer listed (kcal/mol)
O=CO[C@@H](O)Oc1nnco1	0.0
N#CCCC(=O)OO[N+](=O)[O-]	120.8

C9H8F2 (±0.2 kcal/mol)

isomer	ΔH relative to the lowest isomer listed (kcal/mol)
FC/C=C/c1cccc(F)c1	0.0
FC/C=C\c1cccc(F)c1	2.1

C14H13NO (±0.3 kcal/mol)

isomer	ΔH relative to the lowest isomer listed (kcal/mol)
N#Cc1ccc(/C(=C/[C@@H]2CO2)C2CC2)cc1	0.0
N#Cc1ccc(/C(=C\[C@@H]2CO2)C2CC2)cc1	0.1